Bonds broken and formed (computed, gas phase, 298.15 K, bond dissociation enthalpies in kJ/mol, ±2 kJ/mol)

CC(=O)CCC(=O)CF + C (methane) → CCC(C)=O (2-butanone) + CC(=O)CF
Broken: C-C in CC(=O)CCC(=O)CF 333.8, C-H in C (methane) 438.0
Formed: C-C in CCC(C)=O (2-butanone) 353.8, C-H in CC(=O)CF 400.6
ΔH = 771.8 - 754.4 = 17.4 kJ/mol

N#CC1(O)CCCNC1 + CCl (chloromethane) → CC#N (acetonitrile) + OC1(Cl)CCCNC1
Broken: C-C in N#CC1(O)CCCNC1 486.3, C-Cl in CCl (chloromethane) 349.7
Formed: C-C in CC#N (acetonitrile) 511.7, C-Cl in OC1(Cl)CCCNC1 361.0
ΔH = 836.0 - 872.7 = -36.7 kJ/mol

Cc1cocc1[N+](=O)[O-] + ClCl (chlorine) → O=[N+]([O-])c1cocc1CCl + Cl (hydrogen chloride)
Broken: C-H in Cc1cocc1[N+](=O)[O-] 384.4, Cl-Cl in ClCl (chlorine) 242.0
Formed: C-Cl in O=[N+]([O-])c1cocc1CCl 303.9, H-Cl in Cl (hydrogen chloride) 431.1
ΔH = 626.4 - 735.0 = -108.6 kJ/mol

N#CC[SiH2]CCO + [H][H] (hydrogen) → CCO (ethanol) + N#CC[SiH3]
Broken: C-Si in N#CC[SiH2]CCO 382.5, H-H in [H][H] (hydrogen) 435.4
Formed: C-H in CCO (ethanol) 426.3, Si-H in N#CC[SiH3] 389.5
ΔH = 817.9 - 815.8 = 2.1 kJ/mol

C=C=CCC(=O)OC + [H][H] (hydrogen) → C=C=CC + COC=O (methyl formate)
Broken: C-C in C=C=CCC(=O)OC 335.5, H-H in [H][H] (hydrogen) 435.4
Formed: C-H in C=C=CC 372.2, C-H in COC=O (methyl formate) 415.9
ΔH = 770.9 - 788.1 = -17.2 kJ/mol

O=CCC#CCCO + N (ammonia) → NCCO (ethanolamine) + C#CCC=O
Broken: C-C in O=CCC#CCCO 534.2, N-H in N (ammonia) 448.6
Formed: C-N in NCCO (ethanolamine) 368.7, C-H in C#CCC=O 559.5
ΔH = 982.8 - 928.2 = 54.6 kJ/mol

CC(=S)Br + Br (hydrogen bromide) → CBr (bromomethane) + S=CBr
Broken: C-C in CC(=S)Br 359.2, Br-H in Br (hydrogen bromide) 364.7
Formed: C-Br in CBr (bromomethane) 293.5, C-H in S=CBr 383.9
ΔH = 723.9 - 677.4 = 46.5 kJ/mol

c1ccc(C2CC2)cc1 (cyclopropylbenzene) + BrBr (bromine) → Brc1cccc(C2CC2)c1 + Br (hydrogen bromide)
Broken: C-H in c1ccc(C2CC2)cc1 (cyclopropylbenzene) 470.3, Br-Br in BrBr (bromine) 192.5
Formed: C-Br in Brc1cccc(C2CC2)c1 344.2, H-Br in Br (hydrogen bromide) 364.7
ΔH = 662.8 - 708.9 = -46.1 kJ/mol